A relaxed molecule: calculated positions (bohr); atoms in the order of the SMILES, hydrogens last

# C#CCC[C@@H](OC(C)=O)[S@](C)=O

atom x y z
C1 1.627 -0.820 -6.382
C2 0.020 -1.722 -5.039
C3 -1.893 -2.760 -3.338
C4 -2.750 -0.865 -1.325
C5 -0.593 0.127 0.256
O6 -1.547 2.175 1.733
C7 0.250 3.560 2.908
C8 -0.898 5.659 4.412
O9 2.471 3.095 2.733
S10 0.581 -2.326 2.485
C11 3.524 -2.888 0.887
O12 -1.013 -4.610 2.142
H13 3.025 -0.048 -7.597
H14 -1.167 -4.450 -2.408
H15 -3.533 -3.342 -4.440
H16 -4.126 -1.782 -0.102
H17 -3.645 0.761 -2.220
H18 0.986 0.781 -0.885
H19 -2.027 4.858 5.932
H20 0.590 6.834 5.188
H21 -2.150 6.772 3.221
H22 4.659 -1.179 1.041
H23 4.426 -4.447 1.873
H24 3.185 -3.379 -1.080

Double bonds: C7=O9, S10=O12
Triple bond: C1#C2

Angles: C1–C2–C3 178°, C2–C3–C4 113°, C3–C4–C5 113°, C4–C5–O6 107°, C4–C5–S10 111°, O6–C5–S10 107°, C5–O6–C7 114°, O6–C7–C8 111°, O6–C7–O9 123°, C8–C7–O9 126°, C5–S10–C11 96°, C5–S10–O12 107°, C11–S10–O12 107°

C5 [C@@H]: H18, O6, S10 clockwise seen from C4